Computed forces (±0.009 eV/Å), one bond to hydrogen stretched or pressed. Atoms in the order of the SMILES, hydrogens last

molecule                               bond    relaxed length (Å)  length (Å)  force on H, away from its neighbour (eV/Å)  energy above the relaxed shape (eV)
CC(=O)O[C@H](Cc1ccc(Cl)cc1)[C@@H]1CO1  C1–H19  1.089               1.306       -4.019                                      0.537